Reaction enthalpies from bond strengths, computed (isolated molecules, 298.15 K, bond dissociation enthalpies in kJ/mol, from a machine-learned potential, ±2 kJ/mol):

C1CCNCSCC1 + CCl -> C + ClC1CCCCSCN1: ΔH -49.2 kJ/mol
  broken: H-C in C1CCNCSCC1 385.4, C-Cl in CCl 349.7
  formed: H-C in C 438.0, C-Cl in ClC1CCCCSCN1 346.3

C1CCc2nonc2C1 + CCl -> C + ClC1CCc2nonc2C1: ΔH -26.0 kJ/mol
  broken: H-C in C1CCc2nonc2C1 415.7, C-Cl in CCl 349.7
  formed: H-C in C 438.0, C-Cl in ClC1CCc2nonc2C1 353.4